**Binding of pairs of molecules (computed, isolated molecules, best geometry found, against the relaxed molecules far apart, ±0.1 kcal/mol)**

| pair | binding energy (kcal/mol) | closest contact |
| --- | --- | --- |
| [OH3+] (hydronium) with c1ccccc1 (benzene) | 26.6 | H···C 1.92 Å |

16
[OH3+] and c1ccccc1, binding energy 26.6 kcal/mol
O -1.43 1.34 -0.82
H -1.67 1.14 -1.75
H -0.45 1.16 -0.66
H -1.92 0.75 -0.23
C -0.43 -1.37 0.66
C -0.18 -0.31 1.53
C 0.70 0.70 1.16
C 1.33 0.66 -0.10
C 1.08 -0.41 -0.96
C 0.20 -1.43 -0.59
H -1.10 -2.17 0.96
H -0.65 -0.29 2.50
H 0.91 1.52 1.83
H 2.03 1.43 -0.37
H 1.58 -0.46 -1.92
H 0.02 -2.26 -1.25